# Reaction thermochemistry, computed (gas phase, 298.15 K, machine-learned potential, ±0.02 eV)

| reaction | heat of reaction (eV) | Gibbs energy of reaction (eV) | log10 K |
| --- | --- | --- | --- |
| COC1CC1(C)Br + hydrogen ([H][H]) -> COCCC(C)Br | -1.649 | -1.311 | 22.2 |
| COC1CC1(F)Cl + chlorine (ClCl) -> FC1(Cl)CC1OCCl + hydrogen chloride (Cl) | -1.356 | -1.331 | 22.5 |
| COC1CC1B(O)O + chlorine (ClCl) -> COC1(Cl)CC1B(O)O + hydrogen chloride (Cl) | -1.320 | -1.282 | 21.7 |
| COC1CC1C(N)=O + methane (C) -> COC1CC1C + formamide (NC=O) | 0.488 | 0.397 | -6.7 |
| COC1CC1C=NO + methane (C) -> C=NO + COC1CC1C | 0.342 | 0.252 | -4.3 |
| COC1CC1OCc1ccccc1 + nitric acid (O[N+](=O)[O-]) -> COC1CC1OCc1ccccc1[N+](=O)[O-] + water (O) | -1.219 | -1.148 | 19.4 |
| COC1CC1S(C)(=O)=O + hydrogen ([H][H]) -> COC(C)CS(C)(=O)=O | -1.650 | -1.305 | 22.1 |
| COC1CC2CCCC21 + hydrogen ([H][H]) -> COCCC1CCCC1 | -1.200 | -0.920 | 15.6 |
| COC1CC2CNCN(C(C)=O)C2CS1 + chlorine (ClCl) -> COC1CC2CNC(Cl)N(C(C)=O)C2CS1 + hydrogen chloride (Cl) | -1.219 | -1.188 | 20.1 |